A distorted molecule, computed positions (Å) and forces (eV/Å, ±0.009). Atoms in the order of the SMILES, hydrogens last

C=CC(=C)SC:

Energy above the relaxed shape: 8.89 eV

14
positions, forces
C 0.20 -0.49 -2.09 2.83 -3.38 9.28
C 0.66 -1.12 -0.73 -2.93 11.97 -5.10
C 0.77 -0.05 0.41 -0.74 -7.16 3.09
C 1.04 -0.83 1.69 0.26 5.09 -1.51
S 0.13 1.58 0.36 9.90 1.33 0.84
C -1.43 1.75 0.25 3.22 -36.18 -1.73
H 0.16 0.53 -2.03 -0.33 2.38 -0.76
H 0.16 -1.22 -2.75 -0.59 -2.24 -3.83
H 0.75 -2.07 -0.59 0.74 -5.55 0.99
H 1.36 -1.86 1.79 -0.04 -0.28 -0.86
H 1.30 -0.26 2.65 -0.88 -0.63 -1.42
H -1.91 0.98 1.04 0.43 2.31 -0.81
H -1.72 2.45 0.27 -12.02 29.33 0.43
H -1.77 0.93 -0.66 0.15 3.00 1.38